## Reaction enthalpies from bond strengths, computed (gas phase, 298.15 K, bond dissociation enthalpies in kJ/mol, ±2 kJ/mol)

CSCOC(=O)NCN + chloromethane, CCl -> methane, C + CSC(Cl)OC(=O)NCN
Broken: H-C in CSCOC(=O)NCN 393, C-Cl in chloromethane, CCl 350
Formed: H-C in methane, C 438, C-Cl in CSC(Cl)OC(=O)NCN 325
ΔH = 743 - 763 = -20 kJ/mol

Oc1cc(F)ccn1 + methane, C -> fluoromethane, CF + 2-hydroxypyridine, Oc1ccccn1
Broken: F-C in Oc1cc(F)ccn1 530, C-H in methane, C 438
Formed: F-C in fluoromethane, CF 461, C-H in 2-hydroxypyridine, Oc1ccccn1 471
ΔH = 968 - 932 = 36 kJ/mol

O=C=CCCCl + hydrogen fluoride, F -> O=C=CF + chloroethane, CCCl
Broken: C-C in O=C=CCCCl 384, F-H in hydrogen fluoride, F 570
Formed: C-F in O=C=CF 416, C-H in chloroethane, CCCl 425
ΔH = 954 - 841 = 113 kJ/mol